## Conformers, computed (isolated molecules, atoms numbered as in the SMILES, hydrogens last, from a machine-learned potential, ±0.1 kcal/mol)

### O=S(=O)(c1nn[nH]n1)N(B(O)OCBr)c1nnn[nH]1

| conformer | shape | ΔE (kcal/mol) |
| --- | --- | --- |
| 1 | O1-S2-C4-N5 -167°; O1-S2-N9-B10 54°; S2-N9-B10-O11 178°; N9-B10-O11-H21 -1°; N9-B10-O12-C13 168°; hydrogen bond O11-H···N16 1.79 Å; hydrogen bond N19-H···O3 1.98 Å | 0.00 |
| 2 | O1-S2-C4-N5 69°; O1-S2-N9-B10 -4°; S2-N9-B10-O11 -3°; N9-B10-O11-H21 1°; N9-B10-O12-C13 174°; hydrogen bond O11-H···O1 1.82 Å | 4.40 |
| 3 | O1-S2-C4-N5 122°; O1-S2-N9-B10 -165°; S2-N9-B10-O11 13°; N9-B10-O11-H21 6°; N9-B10-O12-C13 177°; hydrogen bond O11-H···O3 1.93 Å; hydrogen bond N19-H···N8 2.23 Å | 6.10 |
| 4 | O1-S2-C4-N5 69°; O1-S2-N9-B10 -38°; S2-N9-B10-O11 -165°; N9-B10-O11-H21 -170°; N9-B10-O12-C13 -158° | 9.61 |
| 5 | O1-S2-C4-N5 118°; O1-S2-N9-B10 -177°; S2-N9-B10-O11 173°; N9-B10-O11-H21 166°; N9-B10-O12-C13 165° | 10.95 |

### O=S(=O)(c1nn[nH]n1)N(C1CCCCC1)C(F)(F)F

| conformer | shape | ΔE (kcal/mol) |
| --- | --- | --- |
| 1 | O1-S2-C4-N5 -169°; O1-S2-N9-C10 180°; S2-N9-C10-C11 110°; S2-N9-C16-F17 176°; N9 on C10 equatorial | 0.00 |
| 2 | O1-S2-C4-N5 34°; O1-S2-N9-C10 -47°; S2-N9-C10-C11 -109°; S2-N9-C16-F17 -177°; N9 on C10 equatorial | 0.01 |
| 3 | O1-S2-C4-N5 172°; O1-S2-N9-C10 -178°; S2-N9-C10-C11 -111°; S2-N9-C16-F17 -176°; N9 on C10 equatorial | 0.01 |
| 4 | O1-S2-C4-N5 71°; O1-S2-N9-C10 1°; S2-N9-C10-C11 -67°; S2-N9-C16-F17 -111°; N9 on C10 equatorial | 0.10 |
| 5 | O1-S2-C4-N5 26°; O1-S2-N9-C10 -176°; S2-N9-C10-C11 107°; S2-N9-C16-F17 177°; N9 on C10 equatorial | 0.87 |

### O=S(=O)(c1nnc(/C=N\O)c(F)c1Cl)C1CCC1

| conformer | shape | ΔE (kcal/mol) |
| --- | --- | --- |
| 1 | O1-S2-C4-N5 -112°; N6-C7-C8-N9 0°; C8-N9-O10-H20 0°; O1-S2-C15-C16 -173°; hydrogen bond O10-H···N6 1.75 Å | 0.00 |
| 2 | O1-S2-C4-N5 117°; N6-C7-C8-N9 -129°; C8-N9-O10-H20 180°; O1-S2-C15-C16 63° | 1.46 |
| 3 | O1-S2-C4-N5 116°; N6-C7-C8-N9 128°; C8-N9-O10-H20 -180°; O1-S2-C15-C16 62° | 1.49 |
| 4 | O1-S2-C4-N5 114°; N6-C7-C8-N9 3°; C8-N9-O10-H20 179°; O1-S2-C15-C16 70° | 4.10 |
| 5 | O1-S2-C4-N5 111°; N6-C7-C8-N9 128°; C8-N9-O10-H20 -179°; O1-S2-C15-C16 -56° | 4.47 |